**Calculated electron affinities of radicals (gas phase, 298.15 K, ±2 kJ/mol)**

radical               anion                  electron affinity (kJ/mol)
[C]#CCCC(C=O)C(=O)O   [C-]#CCCC(C=O)C(=O)O   337
C#CCC[C](C=O)C(=O)O   C#CCC[C-](C=O)C(=O)O   319
C#CCCC(C=O)C([O])=O   C#CCCC(C=O)C(=O)[O-]   392
C=C(C)[C](C=O)CC(F)F  C=C(C)[C-](C=O)CC(F)F  221